Conformers of CC(=O)/C=C\N(C)CS (calculated, isolated molecules, atoms numbered as in the SMILES, hydrogens last, machine-learned potential, ±0.1 kcal/mol)

conformer,shape,energy above the lowest (kcal/mol)
1,C1-C2-C4-C5 178°; C4-C5-N6-C7 167°; C5-N6-C8-S9 100°; N6-C8-S9-H20 -86°,0.00
2,C1-C2-C4-C5 -171°; C4-C5-N6-C7 23°; C5-N6-C8-S9 -92°; N6-C8-S9-H20 68°,1.84